Geometry (computed, gas phase, Å, at the energy minimum):

Nc1nc(CSc2nnon2)ns1, C4H4N6OS2

17
Nc1nc(CSc2nnon2)ns1
N 1.4376 -2.9100 0.0990
C -0.1519 1.5253 1.3967
N 1.1990 -2.1146 -0.8360
S -0.9978 -1.0087 -2.1058
N 0.1805 0.6958 0.4411
N 0.1267 1.3086 2.7088
O 0.2228 -3.3225 0.6433
N -0.7852 2.4134 -0.7906
S -0.9097 2.9508 0.7762
N -0.7850 -2.6960 -0.0213
C -0.1797 -1.9739 -0.9162
H -0.4239 1.7929 3.3935
C 0.0451 0.4794 -2.0098
H -0.2347 1.0806 -2.8701
H 0.3672 0.3592 2.9375
C -0.1969 1.2443 -0.7533
H 1.0859 0.1754 -2.0930

Rotational constants (GHz): 1.112, 0.447, 0.352

OCC[C@@H]1CCNCC[C@H]2C[C@@H](Oc3cccnc3)CCCC[C@@H]12, C20H32N2O2

56
OCC[C@@H]1CCNCC[C@H]2C[C@@H](Oc3cccnc3)CCCC[C@@H]12
N 3.2190 -0.7976 1.9310
C -1.3678 -2.7357 -2.8365
H 4.0053 0.6536 3.1941
H -0.4055 -0.3422 -2.8177
C 1.6030 -1.2217 0.0274
C -3.7378 -2.3979 -2.8963
H 1.9752 2.1684 3.0781
H -3.1502 -5.4810 -3.7121
H -0.8063 -4.7462 -3.3505
C 1.9268 1.0800 2.9583
O -2.4015 -0.5720 -2.3384
H -0.7588 -1.4604 -0.5965
H 0.6787 -0.3826 2.1020
H -1.4418 0.9496 2.1185
H 1.9344 1.5455 0.5569
H 0.1752 3.1428 1.0559
C 0.7107 0.7076 2.1086
H 3.5008 -0.1851 -0.0885
H 1.2549 0.3825 -1.2929
H 1.3805 3.3562 -1.0953
C -0.0430 2.3450 -2.3571
C -2.9285 -4.4649 -3.4167
H -1.3548 0.0439 0.0470
C 0.9057 1.1851 0.6406
H 4.0725 -1.2554 2.2082
H -0.5953 2.2384 2.9509
H -0.3532 -2.4065 -2.6729
H -0.2335 4.0162 -1.0436
C 3.2630 0.5879 2.3975
H 3.6146 1.2519 1.5985
H 1.8073 0.6552 3.9561
H -1.0227 2.1239 0.3220
C 0.0345 2.3886 0.2780
H -1.8233 1.5788 -3.2973
C 0.7965 0.0259 -0.3669
H 1.0844 -1.7944 0.7983
H 1.6284 -1.8666 -0.8569
H -0.1495 0.7450 4.8472
C -1.3305 1.5115 -2.3272
C -0.6581 -0.3768 -0.6801
N -3.9802 -3.6498 -3.2592
H -0.1502 3.1081 -3.1290
C -1.1240 0.0238 -2.0744
H -2.0396 1.9035 -1.5950
H -0.7938 -0.6300 3.9371
C -0.5933 1.1617 2.7709
C -1.6232 -4.0517 -3.2161
C -2.4532 -1.8834 -2.6754
O -2.1871 0.8137 4.4836
H 0.7818 1.7152 -2.6931
H -2.3648 0.4121 5.3351
H 3.6053 -1.9071 0.2396
C 3.0467 -1.0044 0.4886
C -0.8707 0.4532 4.0807
H -4.5870 -1.7381 -2.7699
C 0.3239 3.0766 -1.0554

Rotational constants (GHz): 0.311, 0.125, 0.125

OCC[C@@H]1CCNCC[C@H]2C[C@H](Oc3cccnc3)CCCC[C@@H]12, C20H32N2O2

56
OCC[C@@H]1CCNCC[C@H]2C[C@H](Oc3cccnc3)CCCC[C@@H]12
H 3.5518 -2.3142 3.9977
C 1.1379 -1.3195 -1.9233
H 0.4670 0.5968 2.4215
C 0.5347 -1.3442 1.6411
C -0.3495 0.8529 0.4602
O 1.6148 -1.6137 2.5539
C 0.5322 -3.6629 3.3443
H -1.9281 -0.6512 0.3370
H 1.2215 1.1029 -0.9304
H -0.3731 -3.5276 2.7734
C 0.6245 0.1629 1.4314
H -1.3327 1.7579 -2.3361
H 1.0655 1.4793 -3.2990
C -2.8440 1.2723 0.0601
H -3.8225 0.9423 0.4134
C 1.7333 -1.7792 -0.5931
H 1.6506 0.4128 1.1582
N 2.8695 -4.0757 4.8303
H 2.4360 -2.5889 -0.7909
H -3.5070 3.0464 0.8063
H -0.5239 4.0023 -3.8790
C -0.0007 3.0843 -4.1642
H -0.9282 -0.9137 -1.4465
C 0.6788 -4.7740 4.1719
C -1.7811 0.3745 0.6855
H 0.8246 -2.1999 -2.4913
H -0.3030 -2.3054 -0.0733
C 1.5835 -2.7565 3.2801
H 1.9879 -5.8011 5.5330
C 0.5957 2.4021 -2.9530
H -2.8361 3.4253 -1.5549
H -0.1155 -5.5023 4.2499
O -0.9070 2.1680 -4.7717
C 0.6719 -2.2385 0.4127
H 1.3922 3.0307 -2.5441
H -0.3499 1.8871 0.8049
C -0.0593 -0.3751 -1.8286
H -2.3542 4.5762 -0.3074
C -0.7563 3.3917 -1.0831
H 0.7946 3.3534 -4.8644
H -0.0940 3.5305 -0.2258
C -2.2128 3.5518 -0.6554
C 0.1423 0.9135 -1.0061
H 1.9233 -0.8383 -2.5124
H -1.2876 2.5855 -5.5453
C 1.8502 -4.9431 4.8893
H -0.4077 -1.5664 2.1486
H 2.3292 -0.9773 -0.1574
H -0.3296 -0.1015 -2.8504
N -2.6495 2.6767 0.4259
H -1.9530 0.3643 1.7659
C -0.4200 2.0988 -1.8412
H -2.8538 1.1547 -1.0278
H 0.8948 -3.2457 0.7660
C 2.7289 -3.0166 4.0446
H -0.5570 4.2342 -1.7509

Rotational constants (GHz): 0.521, 0.104, 0.095

O=C/N=C/C=C\Cl, C4H4ClNO

11
O=C/N=C/C=C\Cl
C 2.0568 1.2910 -0.4386
C 0.1743 0.1148 -0.0262
H -2.7826 -1.4130 0.8919
H 2.2178 0.5253 -1.2220
Cl -1.5751 -2.3360 -0.9170
H -1.3424 0.4509 1.4791
N 0.8805 1.1236 0.3348
C -1.8694 -1.2172 0.3530
O 2.8259 2.1924 -0.2633
H 0.4757 -0.5355 -0.8520
C -1.0615 -0.1964 0.6604

Rotational constants (GHz): 7.829, 0.789, 0.717

O=C/N=C\C=C/Cl, C4H4ClNO

11
O=C/N=C\C=C/Cl
C -0.3429 -0.6658 -0.0318
O 0.7417 1.5361 -2.0293
C -0.0726 0.5761 0.6816
H -1.2867 -2.5633 -0.1036
H 0.0787 -0.7969 -1.0185
C -1.1010 -1.6562 0.4494
H -0.5507 0.7051 1.6469
N 0.6878 1.5199 0.2779
H 2.4097 1.4900 -0.8865
C 1.3138 1.4820 -0.9689
Cl -1.8777 -1.6271 1.9828

Rotational constants (GHz): 7.959, 0.899, 0.828

O=C/N=C\C=C\Cl, C4H4ClNO

11
O=C/N=C\C=C\Cl
C 1.9065 0.5913 0.2542
Cl 2.9875 1.4859 -0.7249
C 0.6568 0.2998 -0.1163
H 0.2695 0.6120 -1.0753
H 2.3254 0.2783 1.1998
N -1.4118 -0.7827 0.6100
H 0.2693 -0.7833 1.7250
C -2.0736 -0.4750 -0.5812
H -2.9488 0.1694 -0.4207
O -1.7922 -0.9306 -1.6617
C -0.1886 -0.4652 0.7911

Rotational constants (GHz): 6.138, 0.872, 0.778